A relaxed molecule, computed positions (Å). Atoms in the order of the SMILES, hydrogens last

Si1: at (1.799, 1.563, 0.767)
C2: at (0.633, 0.353, 0.072)
C3: at (-0.148, -0.460, -0.380)
C4: at (-1.107, -1.411, -0.918)
S5: at (-2.475, -1.774, 0.228)
H6: at (2.734, 0.879, 1.677)
H7: at (1.050, 2.588, 1.512)
H8: at (2.553, 2.201, -0.324)
H9: at (-0.628, -2.372, -1.099)
H10: at (-1.506, -1.055, -1.865)
H11: at (-2.907, -0.514, 0.329)

Bonds of each atom but hydrogen, with their lengths:
Si1: C2 1.818, H6 1.473, H7 1.472, H8 1.472
C2: Si1 1.818, C3 1.215
C3: C2 1.215, C4 1.454
C4: C3 1.454, S5 1.821, H9 1.089, H10 1.088
S5: C4 1.821, H11 1.336

Triple bond: C2#C3

SMILES: [SiH3]C#CCS